Calculated isomers (isolated molecules, 298.15 K)

C14H17FN4O5 (±0.015 eV)

isomer: ΔH relative to the lowest isomer listed (eV)
- CCO[C@@H](c1c(NOC)cn(C(=O)Nc2cocn2)c1F)[C@H]1CO1: 0.000
- CCO[C@@H](c1c(NOC)cn(C(=O)Nc2cocn2)c1F)[C@@H]1CO1: 0.167

C7H10F2O2 (±0.009 eV)

- COC(=O)[C@@H]1CC[C@H]1C(F)F: 0.000
- COC(=O)[C@@H]1CC[C@@H]1C(F)F: 0.048

C7H12BrNO2 (±0.02 eV)

- CC(=O)CC[C@@H](Br)NC(C)=O: 0.000
- CC(=O)OC1CCN(Br)CC1: 1.128
- CN[C@@H]1CC[C@@]1(Br)C(=O)OC: 1.528

C5H8BNO5 (±0.02 eV)

- O=C1NC(=O)[C@@H](B(O)O)[C@@H]1CO: 0.000
- CO[C@@H]1C(=O)NC(=O)[C@H]1B(O)O: 0.586
- COC(=O)[C@@H]1C(=O)N[C@@H]1B(O)O: 1.344
- COC(=O)CC(=O)/N=C\B(O)O: 1.503
- C=C(CO/C=C/B(O)O)[N+](=O)[O-]: 5.261

C5H11ClO (±0.014 eV)

- CC(C)(CO)CCl: 0.000
- COCC(C)(C)Cl: 0.330

C9H16N2O2 (±0.01 eV)

- O=[N+]([O-])[C@@H]1CCC[C@@H]2CCCN[C@H]21: 0.000
- O=[N+]([O-])[C@@H]1CCC[C@H]2CCCN[C@@H]21: 0.040
- O=[N+]([O-])[C@@H]1CCC[C@@H]2CCCN[C@@H]21: 0.042
- O=[N+]([O-])[C@@H]1CCC[C@H]2CCCN[C@H]21: 0.102

C6H5FN2 (±0.018 eV)

- C=Cc1nccc(F)n1: 0.000
- C=Cc1cnc(F)cn1: 0.332

C8H11NO4 (±0.01 eV)

- C=C[C@@H](O/C=C/C(N)=O)OC(C)=O: 0.000
- C=C[C@@H](O/C=C\C(N)=O)OC(C)=O: 0.011